Geometry (calculated, gas phase, Å, at the energy minimum):

CCc1cnc(C#N)cn1, C7H7N3

Rotational constants (GHz): 4.588, 0.726, 0.662

17
C7H7N3
H 1.000 1.151 2.030
H 1.906 -1.518 -1.605
N 0.439 -1.184 -4.729
C 0.099 0.430 0.267
C 0.006 0.851 1.700
C 0.219 -0.355 -2.278
C 1.124 -0.823 -1.328
N -0.754 0.507 -1.972
C -0.503 -0.291 2.579
H 0.157 -1.152 2.491
C -0.802 0.890 -0.701
H -0.650 1.717 1.784
H -1.581 1.591 -0.435
H -1.505 -0.596 2.278
H -0.538 0.014 3.623
C 0.319 -0.800 -3.644
N 1.065 -0.433 -0.058

C=CCCCc1ccco1, C9H12O

Rotational constants (GHz): 2.364, 0.882, 0.744

22
C9H12O
H 2.783 2.368 -0.829
H 0.386 -2.275 0.639
H 0.780 0.111 1.307
H 3.213 -0.004 -0.579
H -3.660 -0.554 1.649
C -0.129 -1.047 -1.050
H -1.230 1.757 -1.077
H -0.528 -1.881 -1.630
H 1.322 2.236 0.299
C -2.793 1.087 0.409
H 0.360 -0.368 -1.748
C 1.546 -0.468 0.787
C 2.150 1.753 -0.206
C -1.670 0.982 -0.476
H 1.654 -2.142 -0.567
C 2.378 0.449 -0.053
H -3.388 1.958 0.617
O -2.028 -1.009 0.459
H 2.176 -0.929 1.551
C 0.886 -1.577 -0.034
C -1.246 -0.306 -0.412
C -2.961 -0.144 0.945

CN(C)CC(=O)OCC(N)=O, C6H12N2O3

Rotational constants (GHz): 1.789, 0.706, 0.613

23
C6H12N2O3
H -0.951 -0.660 -0.776
O 0.264 1.151 -1.384
H 0.568 -0.558 2.833
H 2.235 -2.025 -0.095
C 1.682 -1.921 0.836
C -0.058 -0.710 1.943
H 2.396 -1.783 1.659
H -0.752 0.123 1.865
N -1.858 -0.422 -1.152
C 1.466 0.441 0.488
H 2.245 0.259 -0.250
H -2.624 -1.062 -1.053
H -1.198 2.626 -1.485
H 1.909 0.853 1.401
N 0.747 -0.810 0.730
O -0.111 2.271 0.542
H 1.127 -2.840 1.014
C -0.930 1.684 -1.957
O -3.173 1.021 -2.311
H -0.627 -1.629 2.071
C 0.474 1.425 -0.080
C -2.100 0.724 -1.824
H -0.731 1.842 -3.012

O=C(O)[C@@H]1NCC[C@@H]2C[C@@H](S)[C@@]21/C=C\c1nc[nH]n1, C12H16N4O2S

Rotational constants (GHz): 0.523, 0.273, 0.247

35
C12H16N4O2S
H 1.169 1.264 0.706
C 1.186 0.175 0.753
H -0.163 0.546 2.194
H -0.635 -1.671 2.913
C -0.328 -2.226 -1.286
H 1.548 -2.307 -0.168
H -0.576 -2.160 -2.345
H 0.175 2.426 -2.633
H -2.050 -0.577 1.244
C 0.588 -0.368 -0.570
H -2.711 2.670 1.632
C 0.700 0.666 -1.648
H 2.223 -0.418 2.632
C 1.116 -1.781 -1.018
N -2.324 2.726 0.708
N 0.501 -0.192 1.995
N -1.279 1.944 0.355
N -1.898 3.303 -1.347
H 1.447 0.468 -2.406
H -3.483 4.233 -0.256
C 2.673 -0.182 0.871
C -0.240 -1.452 1.921
C -1.364 -1.356 0.903
H -1.927 -2.291 0.863
S 2.199 -2.020 -2.436
C -1.055 2.319 -0.903
H 0.459 -2.254 1.676
H 3.307 -1.515 -1.878
H -0.606 -3.212 -0.916
C -0.012 1.795 -1.775
O 3.433 -0.160 -0.061
H -1.598 -0.426 -1.027
C -0.854 -1.012 -0.492
O 3.055 -0.479 2.112
C -2.675 3.525 -0.313

CCN1CC[C@@H](C(C)C)C1, C9H19N

Rotational constants (GHz): 3.143, 0.660, 0.573

29
C9H19N
H -2.204 3.466 -1.025
H -1.158 1.303 -1.676
C -0.439 -0.770 0.083
H -3.603 1.405 -1.124
C -1.490 1.455 -0.643
H 0.437 -3.144 0.629
H -0.530 3.404 -0.474
H -1.210 -1.309 0.633
H 1.334 1.764 0.906
C 2.554 -2.918 0.886
C -1.514 2.952 -0.356
H 1.095 1.775 -0.834
H 2.521 -2.765 1.963
H -0.784 0.946 1.306
H 1.283 -2.645 -0.837
C -0.496 0.744 0.270
C 1.237 -2.502 0.257
H -3.229 0.960 0.540
C -2.890 0.872 -0.495
H 2.750 -3.971 0.690
C 1.756 -0.143 -0.052
H 1.921 -0.395 -1.114
H 2.727 -0.110 0.439
N 0.882 -1.131 0.570
C 0.978 1.172 0.066
H -2.923 -0.182 -0.770
H -1.846 3.132 0.669
H -0.547 -1.018 -0.990
H 3.388 -2.345 0.484